## Heats of reaction, calculated (isolated molecules, 298.15 K, ±0.8 kcal/mol)

{"reaction": "CCOc1cccc([N+](=O)[O-])c1 + ClCl -> CCOc1cc(Cl)cc([N+](=O)[O-])c1 + Cl", "type": "chlorination of the aromatic ring", "heat_of_reaction_kcal_per_mol": -27.9, "gibbs_energy_of_reaction_kcal_per_mol": -27.5}
{"reaction": "CCc1cccc(OCC#N)c1 + O[N+](=O)[O-] -> CCc1ccc([N+](=O)[O-])c(OCC#N)c1 + O", "type": "nitration of the aromatic ring with nitric acid", "heat_of_reaction_kcal_per_mol": -25.8, "gibbs_energy_of_reaction_kcal_per_mol": -24.4}
{"reaction": "CCc1cccc(OCC(=O)O)c1 + C -> CCOc1cccc(CC)c1 + O=CO", "type": "exchange of groups with methane", "heat_of_reaction_kcal_per_mol": 4.5, "gibbs_energy_of_reaction_kcal_per_mol": 2.3}
{"reaction": "CCc1cccc(OCC(=O)OC)c1 + ClCl -> CCc1cccc(OCC(=O)OC)c1Cl + Cl", "type": "chlorination of the aromatic ring", "heat_of_reaction_kcal_per_mol": -27.8, "gibbs_energy_of_reaction_kcal_per_mol": -26.9}
{"reaction": "CCc1cccc(OCC(C)=O)c1 + O -> CCc1cccc(OCC(C)(O)O)c1", "type": "hydration of the carbonyl group", "heat_of_reaction_kcal_per_mol": -6.8, "gibbs_energy_of_reaction_kcal_per_mol": 5.1}
{"reaction": "CCc1cccc(OCC(C)C)c1 + C -> CC + CCCOc1cccc(CC)c1", "type": "exchange of groups with methane", "heat_of_reaction_kcal_per_mol": 4.5, "gibbs_energy_of_reaction_kcal_per_mol": 3.3}
{"reaction": "CCc1cccc(OCC(N)=O)c1 + C -> CC + Cc1cccc(OCC(N)=O)c1", "type": "exchange of groups with methane", "heat_of_reaction_kcal_per_mol": 2.8, "gibbs_energy_of_reaction_kcal_per_mol": 1.4}
{"reaction": "CCc1cccc(OCC=O)c1 + [H][H] -> CCc1cccc(OCCO)c1", "type": "hydrogenation of the C=O bond", "heat_of_reaction_kcal_per_mol": -20.7, "gibbs_energy_of_reaction_kcal_per_mol": -12.0}